Computed vibrations (isolated molecules, harmonic):

CC(C)c1cc(N(C)C)ccn1, C10H16N2:

Harmonic vibrations (cm^-1): 34, 66, 114, 135, 148, 159, 198, 228, 252, 270, 279, 310, 320, 398, 437, 479, 519, 550, 613, 668, 742, 768, 822, 838, 857, 927, 933, 977, 983, 998, 1013, 1080, 1088, 1137, 1139, 1150, 1157, 1182, 1201, 1242, 1264, 1314, 1328, 1348, 1377, 1395, 1401, 1414, 1449, 1468, 1490, 1491, 1496, 1500, 1502, 1506, 1518, 1524, 1530, 1546, 1600, 1650, 2994, 2999, 3033, 3033, 3037, 3089, 3092, 3108, 3110, 3122, 3126, 3138, 3147, 3162, 3213, 3227
Zero-point energy: 647 kJ/mol
Entropy at 298.15 K (vibrations below 60 cm^-1 counted as 60): 463.2 J/(mol K)
Rotational constants (GHz): 1.874, 0.537, 0.462

CC(C)c1ccnc(-c2ccccc2)c1, C14H15N:

Harmonic vibrations (cm^-1): 27, 41, 90, 104, 131, 209, 232, 245, 261, 269, 318, 342, 392, 411, 446, 490, 520, 578, 626, 646, 659, 706, 742, 757, 790, 825, 856, 860, 907, 929, 934, 941, 976, 990, 992, 1006, 1008, 1018, 1048, 1075, 1081, 1100, 1132, 1140, 1172, 1182, 1200, 1231, 1266, 1300, 1329, 1334, 1348, 1352, 1363, 1403, 1422, 1443, 1481, 1493, 1497, 1509, 1510, 1520, 1538, 1603, 1630, 1648, 1653, 3034, 3035, 3037, 3108, 3113, 3119, 3120, 3168, 3178, 3183, 3188, 3194, 3196, 3206, 3214
Zero-point energy: 666 kJ/mol
Entropy at 298.15 K (vibrations below 60 cm^-1 counted as 60): 474.9 J/(mol K)
Rotational constants (GHz): 1.483, 0.301, 0.268

CC(C)c1ccnc(Br)c1, C8H10BrN:

Harmonic vibrations (cm^-1): 28, 121, 147, 163, 232, 236, 267, 315, 318, 343, 451, 464, 573, 625, 711, 750, 803, 856, 898, 928, 936, 976, 990, 1003, 1076, 1103, 1139, 1147, 1184, 1250, 1264, 1313, 1351, 1358, 1404, 1418, 1428, 1493, 1498, 1498, 1510, 1518, 1594, 1636, 3036, 3037, 3045, 3110, 3116, 3121, 3122, 3181, 3200, 3205
Zero-point energy: 428 kJ/mol
Entropy at 298.15 K (vibrations below 60 cm^-1 counted as 60): 416.1 J/(mol K)
Rotational constants (GHz): 2.148, 0.437, 0.394

CC(C)c1ccnc(C(C)C)c1, C11H17N:

Harmonic vibrations (cm^-1): 30, 36, 108, 139, 140, 228, 228, 232, 258, 271, 302, 308, 320, 326, 452, 474, 491, 558, 614, 673, 740, 778, 837, 856, 905, 910, 934, 934, 950, 976, 978, 988, 1009, 1080, 1093, 1133, 1138, 1140, 1165, 1187, 1219, 1249, 1288, 1323, 1345, 1348, 1352, 1395, 1396, 1403, 1414, 1421, 1455, 1491, 1493, 1497, 1499, 1507, 1509, 1509, 1520, 1524, 1609, 1650, 3034, 3034, 3035, 3035, 3038, 3038, 3108, 3109, 3112, 3113, 3117, 3119, 3122, 3126, 3164, 3174, 3188
Zero-point energy: 676 kJ/mol
Entropy at 298.15 K (vibrations below 60 cm^-1 counted as 60): 462.2 J/(mol K)
Rotational constants (GHz): 1.623, 0.541, 0.491